# Bond lengths and angles (computed, gas phase, atoms numbered as in the SMILES, hydrogens last)

## C=C[C@H](CC(=O)O)O/C=C\SC

bond: length (Å)
C1=C2: 1.331
C2-C3: 1.496
C3-C4: 1.514
C4-C5: 1.506
C5=O6: 1.203
C5-O7: 1.346
C3-O8: 1.431
O8-C9: 1.361
C9=C10: 1.334
C10-S11: 1.748
S11-C12: 1.802

angle: value (degrees)
C1-C2-C3: 123.2
C2-C3-C4: 112.4
C2-C3-O8: 110.4
C4-C3-O8: 105.1
C3-C4-C5: 111.1
C4-C5-O6: 125.2
C4-C5-O7: 111.9
O6-C5-O7: 122.9
C3-O8-C9: 114.6
O8-C9-C10: 121.0
C9-C10-S11: 122.9
C10-S11-C12: 98.8

## CC(C)[C@H]1CO[C@H](S)C1

bond: length (Å)
C1-C2: 1.524
C2-C3: 1.525
C2-C4: 1.526
C4-C5: 1.540
C5-O6: 1.434
O6-C7: 1.400
C7-S8: 1.837
C7-C9: 1.519
C9-C4: 1.533

angle: value (degrees)
C1-C2-C3: 110.2
C1-C2-C4: 111.2
C3-C2-C4: 110.7
C2-C4-C5: 113.6
C2-C4-C9: 114.4
C5-C4-C9: 102.6
C4-C5-O6: 107.4
C5-O6-C7: 108.4
O6-C7-S8: 113.0
O6-C7-C9: 104.8
S8-C7-C9: 108.7
C7-C9-C4: 102.4

## CCO[C@@H]1CC[C@@H](C#N)CC1

bond: length (Å)
C1-C2: 1.509
C2-O3: 1.415
O3-C4: 1.415
C4-C5: 1.524
C5-C6: 1.525
C6-C7: 1.532
C7-C8: 1.465
C8#N9: 1.157
C7-C10: 1.533
C10-C11: 1.523
C11-C4: 1.518

angle: value (degrees)
C1-C2-O3: 107.9
C2-O3-C4: 114.0
O3-C4-C5: 112.1
O3-C4-C11: 107.0
C5-C4-C11: 110.6
C4-C5-C6: 111.3
C5-C6-C7: 110.5
C6-C7-C8: 110.7
C6-C7-C10: 110.6
C8-C7-C10: 110.8
C7-C8-N9: 178.9
C7-C10-C11: 110.4
C10-C11-C4: 111.6